Conformers of FCc1ccc(S)o1 (computed, isolated molecules, atoms numbered as in the SMILES, hydrogens last, machine-learned potential, ±0.4 kJ/mol)

{"conformer": "1", "shape": "F1-C2-C3-C4 2°; C5-C6-S7-H13 109°", "relative_energy_kj_per_mol": 0.0}
{"conformer": "2", "shape": "F1-C2-C3-C4 0°; C5-C6-S7-H13 17°", "relative_energy_kj_per_mol": 8.8}